Computed positions (Å) and forces (kcal/mol/Å, ±0.2), a distorted molecule. Atoms in the order of the SMILES, hydrogens last

## C=C(C)[C@@H]1C[C@@H]1C(F)F

Energy above the relaxed shape: 3.4 kcal/mol

atom x y z Fx Fy Fz
C1 2.046 0.064 -0.274 0.2 0.2 -0.4
C2 0.892 0.714 -0.110 0.3 0.3 -0.3
C3 0.502 1.885 -0.964 -0.1 -0.3 -0.1
C4 -0.099 0.346 0.938 -0.2 -0.3 0.2
C5 -0.154 -1.012 1.562 0.6 -0.6 0.6
C6 -1.254 -0.583 0.633 -2.0 0.6 0.9
C7 -1.331 -1.239 -0.697 -71.5 16.4 34.5
F8 -2.021 -0.454 -1.574 -1.8 1.9 -1.3
F9 -2.019 -2.411 -0.608 -1.8 -1.8 0.6
H10 2.743 0.359 -1.046 -0.3 -0.2 0.2
H11 2.327 -0.763 0.362 0.0 -0.3 0.1
H12 1.276 2.119 -1.692 0.0 0.0 0.0
H13 -0.430 1.680 -1.492 -0.1 0.1 0.0
H14 0.333 2.767 -0.344 -0.1 0.2 0.1
H15 -0.379 1.172 1.581 0.0 0.3 0.0
H16 -0.383 -1.088 2.614 -0.1 0.0 -0.4
H17 0.529 -1.763 1.191 -0.1 0.3 0.2
H18 -2.220 -0.341 1.052 0.2 0.0 0.1
H19 -0.434 -1.435 -1.098 76.7 -16.8 -34.8